# Conformers of COCNC(=O)c1cccc(N(C)C)c1, computed (gas phase, atoms numbered as in the SMILES, hydrogens last, from a machine-learned potential, ±0.4 kJ/mol)

conformer: shape, ΔE (kJ/mol)
1: C1-O2-C3-N4 -70°; O2-C3-N4-C5 102°; C3-N4-C5-O6 6°; N4-C5-C7-C8 24°; C10-C11-N12-C13 -18°, 0.0
2: C1-O2-C3-N4 -69°; O2-C3-N4-C5 101°; C3-N4-C5-O6 5°; N4-C5-C7-C8 23°; C10-C11-N12-C13 -18°, 0.0
3: C1-O2-C3-N4 -71°; O2-C3-N4-C5 103°; C3-N4-C5-O6 5°; N4-C5-C7-C8 -151°; C10-C11-N12-C13 163°, 3.2
4: C1-O2-C3-N4 179°; O2-C3-N4-C5 -178°; C3-N4-C5-O6 -5°; N4-C5-C7-C8 21°; C10-C11-N12-C13 -19°, 14.1